Conformers (calculated, isolated molecules, atoms numbered as in the SMILES, hydrogens last, machine-learned potential, ±0.4 kJ/mol):

C=CN1C[C@H](CC)CC[C@@H]2[C@H]1CN2C(C)C:

conformer	shape	energy above the lowest (kJ/mol)
1	C1-C2-N3-C4 -8°; C4-C5-C6-C7 69°; C12-N13-C14-C15 60°	0.00
2	C1-C2-N3-C4 145°; C4-C5-C6-C7 69°; C12-N13-C14-C15 59°	0.80
3	C1-C2-N3-C4 145°; C4-C5-C6-C7 -63°; C12-N13-C14-C15 59°	3.87
4	C1-C2-N3-C4 13°; C4-C5-C6-C7 63°; C12-N13-C14-C15 52°	5.56
5	C1-C2-N3-C4 12°; C4-C5-C6-C7 63°; C12-N13-C14-C15 -173°	6.31

C=CN1C[C@H](F)[C@H]1C(=O)N([C@H]1CCCN1)[C@@](C)(CBr)CS(C)(=O)=O:

conformer	shape	energy above the lowest (kJ/mol)
1	C1-C2-N3-C4 22°; C5-C7-C8-O9 82°; C7-C8-N10-C11 20°; C8-N10-C11-C12 122°; C8-N10-C16-C17 -72°	0.00
2	C1-C2-N3-C4 27°; C5-C7-C8-O9 46°; C7-C8-N10-C11 156°; C8-N10-C11-C12 -54°; C8-N10-C16-C17 4°	3.29
3	C1-C2-N3-C4 -33°; C5-C7-C8-O9 -48°; C7-C8-N10-C11 39°; C8-N10-C11-C12 112°; C8-N10-C16-C17 45°	11.56
4	C1-C2-N3-C4 22°; C5-C7-C8-O9 56°; C7-C8-N10-C11 -158°; C8-N10-C11-C12 -71°; C8-N10-C16-C17 -86°; hydrogen bond N15-H···O9 2.07 Å	22.93
5	C1-C2-N3-C4 -155°; C5-C7-C8-O9 71°; C7-C8-N10-C11 156°; C8-N10-C11-C12 -32°; C8-N10-C16-C17 -47°	28.61

C=CN1C[C@H](F)[C@@H]1C(=O)N([C@H]1CCCN1)[C@](C)(CBr)CS(C)(=O)=O:

conformer	shape	energy above the lowest (kJ/mol)
1	C1-C2-N3-C4 23°; C5-C7-C8-O9 -72°; C7-C8-N10-C11 -17°; C8-N10-C11-C12 -39°; C8-N10-C16-C17 -167°; hydrogen bond N15-H···O24 2.23 Å	0.00
2	C1-C2-N3-C4 19°; C5-C7-C8-O9 -114°; C7-C8-N10-C11 6°; C8-N10-C11-C12 132°; C8-N10-C16-C17 176°	10.30
3	C1-C2-N3-C4 20°; C5-C7-C8-O9 -95°; C7-C8-N10-C11 167°; C8-N10-C11-C12 -53°; C8-N10-C16-C17 -175°; hydrogen bond N15-H···O9 2.27 Å	14.03
4	C1-C2-N3-C4 -21°; C5-C7-C8-O9 -53°; C7-C8-N10-C11 -15°; C8-N10-C11-C12 -48°; C8-N10-C16-C17 -58°	14.21
5	C1-C2-N3-C4 -142°; C5-C7-C8-O9 -45°; C7-C8-N10-C11 25°; C8-N10-C11-C12 135°; C8-N10-C16-C17 170°	18.37

C=CN1C[C@H](N)[C@H](S(=O)(=O)COCS)[C@]1(NC(C)=O)OC:

conformer	shape	energy above the lowest (kJ/mol)
1	C1-C2-N3-C4 7°; C4-C5-N6-H28 -176°; C5-C7-S8-O9 -70°; C7-S8-C11-O12 175°; S8-C11-O12-C13 66°	0.00
2	C1-C2-N3-C4 7°; C4-C5-N6-H28 76°; C5-C7-S8-O9 178°; C7-S8-C11-O12 58°; S8-C11-O12-C13 -174°; hydrogen bond N6-H···O10 2.19 Å	4.57
3	C1-C2-N3-C4 10°; C4-C5-N6-H28 179°; C5-C7-S8-O9 177°; C7-S8-C11-O12 84°; S8-C11-O12-C13 -154°; hydrogen bond N6-H···O12 2.14 Å	8.45
4	C1-C2-N3-C4 -173°; C4-C5-N6-H28 -46°; C5-C7-S8-O9 60°; C7-S8-C11-O12 -165°; S8-C11-O12-C13 91°	16.63
5	C1-C2-N3-C4 -174°; C4-C5-N6-H28 -65°; C5-C7-S8-O9 -73°; C7-S8-C11-O12 -43°; S8-C11-O12-C13 -77°	21.73

C=CN1C[C@H](N)[C@H](S(=O)(=O)COCS)[C@@]1(NC(C)=O)OC:

conformer	shape	energy above the lowest (kJ/mol)
1	C1-C2-N3-C4 -13°; C4-C5-N6-H28 180°; C5-C7-S8-O9 -93°; C7-S8-C11-O12 -62°; S8-C11-O12-C13 -85°; hydrogen bond N6-H···O19 1.98 Å	0.00
2	C1-C2-N3-C4 -9°; C4-C5-N6-H28 -178°; C5-C7-S8-O9 -59°; C7-S8-C11-O12 174°; S8-C11-O12-C13 66°; hydrogen bond N6-H···O9 2.26 Å	5.12
3	C1-C2-N3-C4 12°; C4-C5-N6-H28 -71°; C5-C7-S8-O9 -169°; C7-S8-C11-O12 -158°; S8-C11-O12-C13 -63°	10.33
4	C1-C2-N3-C4 14°; C4-C5-N6-H28 77°; C5-C7-S8-O9 71°; C7-S8-C11-O12 -172°; S8-C11-O12-C13 87°	17.45
5	C1-C2-N3-C4 15°; C4-C5-N6-H28 -82°; C5-C7-S8-O9 175°; C7-S8-C11-O12 -87°; S8-C11-O12-C13 -84°; hydrogen bond N6-H···O10 2.10 Å; hydrogen bond N16-H···O12 2.06 Å	24.69

C=CN1C[C@H](N)[C@@H](S(=O)(=O)COCS)[C@@]1(NC(C)=O)OC:

conformer	shape	energy above the lowest (kJ/mol)
1	C1-C2-N3-C4 -6°; C4-C5-N6-H28 -61°; C5-C7-S8-O9 63°; C7-S8-C11-O12 53°; S8-C11-O12-C13 70°	0.00
2	C1-C2-N3-C4 178°; C4-C5-N6-H28 -178°; C5-C7-S8-O9 63°; C7-S8-C11-O12 53°; S8-C11-O12-C13 71°	5.31
3	C1-C2-N3-C4 179°; C4-C5-N6-H28 -178°; C5-C7-S8-O9 63°; C7-S8-C11-O12 50°; S8-C11-O12-C13 84°	9.42
4	C1-C2-N3-C4 -8°; C4-C5-N6-H28 61°; C5-C7-S8-O9 151°; C7-S8-C11-O12 63°; S8-C11-O12-C13 -118°	25.59
5	C1-C2-N3-C4 6°; C4-C5-N6-H28 -179°; C5-C7-S8-O9 63°; C7-S8-C11-O12 -72°; S8-C11-O12-C13 -167°; hydrogen bond N16-H···O12 2.18 Å	36.40